Effects of one substituent, calculated (isolated molecules, 298.15 K, from a machine-learned potential, ±0.5 kcal/mol)

**Bond dissociation enthalpy**

substituent    molecule             product                      bond dissociation enthalpy (kcal/mol)
2-furyl        COCC(O)(O)Cc1ccco1   COCC([O])(O)Cc1ccco1 + [H]   106.4
H              COCC(C)(O)O          COCC(C)([O])O + [H]          106.2
phenyl         COCC(O)(O)Cc1ccccc1  COCC([O])(O)Cc1ccccc1 + [H]  106.1
cyanomethyl    COCC(O)(O)CCC#N      COCC([O])(O)CCC#N + [H]      107.3
hydroxymethyl  COCC(O)(O)CCO        COCC([O])(O)CCO + [H]        108.6
carbamoyl      COCC(O)(O)CC(N)=O    COCC([O])(O)CC(N)=O + [H]    107.5

substituent    molecule          product                   bond dissociation enthalpy (kcal/mol)
chloro         CC(CO)CCl         C[CH]CCl + [CH2]O         84.7
benzyl         CC(CO)CCc1ccccc1  C[CH]CCc1ccccc1 + [CH2]O  85.2
mercapto       CC(CO)CS          C[CH]CS + [CH2]O          84.5
hydroxymethyl  CC(CO)CCO         C[CH]CCO + [CH2]O         86.3
isopropyl      CC(C)CC(C)CO      C[CH]CC(C)C + [CH2]O      84.4
acetyl         CC(=O)CC(C)CO     C[CH]CC(C)=O + [CH2]O     86.9
hydroxy        CC(CO)CO          C[CH]CO + [CH2]O          87.0
ethynyl        C#CCC(C)CO        C#CC[CH]C + [CH2]O        86.7
fluoro         CC(CO)CF          C[CH]CF + [CH2]O          86.3
amino          CC(CN)CO          C[CH]CN + [CH2]O          88.6
H              CC(C)CO           C[CH]C + [CH2]O           85.0
phenyl         CC(CO)Cc1ccccc1   C[CH]Cc1ccccc1 + [CH2]O   86.2

**Proton affinity**

substituent      molecule                         product                              proton affinity (kcal/mol)
cyclopropyl      O=C(NCC1CC1)c1cccc(Br)c1         [OH+]=C(NCC1CC1)c1cccc(Br)c1         217.4
carbamoyl        NC(=O)CNC(=O)c1cccc(Br)c1        NC(=O)CNC(=[OH+])c1cccc(Br)c1        220.7
formyl           O=CCNC(=O)c1cccc(Br)c1           O=CCNC(=[OH+])c1cccc(Br)c1           212.4
acetyl           CC(=O)CNC(=O)c1cccc(Br)c1        CC(=O)CNC(=[OH+])c1cccc(Br)c1        215.5
methyl           CCNC(=O)c1cccc(Br)c1             CCNC(=[OH+])c1cccc(Br)c1             215.8
trifluoromethyl  O=C(NCC(F)(F)F)c1cccc(Br)c1      [OH+]=C(NCC(F)(F)F)c1cccc(Br)c1      206.8
ethynyl          C#CCNC(=O)c1cccc(Br)c1           C#CCNC(=[OH+])c1cccc(Br)c1           212.3
methylsulfonyl   CS(=O)(=O)CNC(=O)c1cccc(Br)c1    CS(=O)(=O)CNC(=[OH+])c1cccc(Br)c1    211.2
acetamido        CC(=O)NCNC(=O)c1cccc(Br)c1       CC(=O)NCNC(=[OH+])c1cccc(Br)c1       224.3
nitro            O=C(NC[N+](=O)[O-])c1cccc(Br)c1  O=[N+]([O-])CNC(=[OH+])c1cccc(Br)c1  201.7
methylthio       CSCNC(=O)c1cccc(Br)c1            CSCNC(=[OH+])c1cccc(Br)c1            212.7
methoxycarbonyl  COC(=O)CNC(=O)c1cccc(Br)c1       COC(=O)CNC(=[OH+])c1cccc(Br)c1       217.4